Conformers of C=C(C)CC(=O)/C=C(/O)NC(C)=O, computed (isolated molecules, atoms numbered as in the SMILES, hydrogens last, from a machine-learned potential, ±0.4 kJ/mol)

| conformer | shape | ΔE (kJ/mol) |
| --- | --- | --- |
| 1 | C1-C2-C4-C5 114°; C2-C4-C5-O6 101°; C4-C5-C7-C8 179°; C7-C8-O9-H22 -180°; C7-C8-N10-C11 -180°; hydrogen bond O9-H···O13 1.67 Å; hydrogen bond N10-H···O6 1.75 Å | 0.0 |
| 2 | C1-C2-C4-C5 -115°; C2-C4-C5-O6 14°; C4-C5-C7-C8 -178°; C7-C8-O9-H22 180°; C7-C8-N10-C11 -179°; hydrogen bond O9-H···O13 1.67 Å; hydrogen bond N10-H···O6 1.75 Å | 2.6 |
| 3 | C1-C2-C4-C5 -7°; C2-C4-C5-O6 96°; C4-C5-C7-C8 178°; C7-C8-O9-H22 180°; C7-C8-N10-C11 180°; hydrogen bond O9-H···O13 1.67 Å; hydrogen bond N10-H···O6 1.74 Å | 4.5 |